# Conformers of CC(=O)c1nc(Cl)cs1, calculated (gas phase, atoms numbered as in the SMILES, hydrogens last, machine-learned potential, ±0.4 kJ/mol)

| conformer | shape | energy above the lowest (kJ/mol) |
| --- | --- | --- |
| 1 | C1-C2-C4-N5 0° | 0.0 |
| 2 | C1-C2-C4-N5 179° | 23.0 |